## Bond lengths and angles, calculated (gas phase, atoms numbered as in the SMILES, hydrogens last)

### O=C(Oc1cccc2c1CCC2)N1C[C@H]2CCCC[C@H]2C1

bond: length (Å)
- O1=C2: 1.210
- C2-O3: 1.370
- O3-C4: 1.390
- C4:C5: 1.387
- C5:C6: 1.392
- C6:C7: 1.393
- C7:C8: 1.388
- C8:C9: 1.394
- C9-C10: 1.503
- C10-C11: 1.539
- C11-C12: 1.539
- C2-N13: 1.344
- N13-C14: 1.459
- C14-C15: 1.531
- C15-C16: 1.525
- C16-C17: 1.526
- C17-C18: 1.524
- C18-C19: 1.523
- C19-C20: 1.528
- C20-C21: 1.525
- C9:C4: 1.384
- C21-N13: 1.460
- C12-C8: 1.508
- C20-C15: 1.538
- C5-H22: 1.080
- C6-H23: 1.081
- C7-H24: 1.082
- C10-H25: 1.090
- C10-H26: 1.092
- C11-H27: 1.091
- C11-H28: 1.088
- C12-H29: 1.093
- C12-H30: 1.089
- C14-H31: 1.089
- C14-H32: 1.092
- C15-H33: 1.093
- C16-H34: 1.092
- C16-H35: 1.093
- C17-H36: 1.093
- C17-H37: 1.091
- C18-H38: 1.090
- C18-H39: 1.095
- C19-H40: 1.091
- C19-H41: 1.095
- C20-H42: 1.092
- C21-H43: 1.089
- C21-H44: 1.093

angle: value (degrees)
- O1-C2-O3: 124.3
- O1-C2-N13: 125.8
- O3-C2-N13: 109.9
- C2-O3-C4: 116.2
- O3-C4-C5: 118.1
- O3-C4-C9: 121.2
- C5-C4-C9: 120.6
- C4-C5-C6: 119.6
- C5-C6-C7: 120.6
- C6-C7-C8: 118.9
- C7-C8-C9: 121.0
- C7-C8-C12: 129.2
- C9-C8-C12: 109.7
- C8-C9-C10: 111.0

### FC(F)(F)Oc1nnns1

bond: length (Å)
- F1-C2: 1.317
- C2-F3: 1.317
- C2-F4: 1.315
- C2-O5: 1.383
- O5-C6: 1.345
- C6:N7: 1.298
- N7:N8: 1.358
- N8:N9: 1.274
- N9:S10: 1.689
- S10:C6: 1.701

angle: value (degrees)
- F1-C2-F3: 109.4
- F1-C2-F4: 109.3
- F1-C2-O5: 111.6
- F3-C2-F4: 109.3
- F3-C2-O5: 111.6
- F4-C2-O5: 105.6
- C2-O5-C6: 118.4
- O5-C6-N7: 126.1
- O5-C6-S10: 120.4
- N7-C6-S10: 113.5
- C6-N7-N8: 110.0
- N7-N8-N9: 116.4
- N8-N9-S10: 111.4
- N9-S10-C6: 88.7